# Computed conformers of CC(=O)NC/C=C/F (isolated molecules, atoms numbered as in the SMILES, hydrogens last, from a machine-learned potential, ±0.1 kcal/mol)

conformer: shape, relative energy (kcal/mol)
1: C1-C2-N4-C5 -174°; C2-N4-C5-C6 81°; N4-C5-C6-C7 -102°, 0.00
2: C1-C2-N4-C5 174°; C2-N4-C5-C6 -93°; N4-C5-C6-C7 -118°, 0.03
3: C1-C2-N4-C5 -177°; C2-N4-C5-C6 121°; N4-C5-C6-C7 116°, 0.05
4: C1-C2-N4-C5 -178°; C2-N4-C5-C6 -137°; N4-C5-C6-C7 -117°, 0.11
5: C1-C2-N4-C5 179°; C2-N4-C5-C6 102°; N4-C5-C6-C7 -9°, 0.98